Electron affinities of radicals, calculated (isolated molecules, 298.15 K, ±2 kJ/mol):

radical: anion, electron affinity (kJ/mol)
[CH2]C(=O)N1CCC(C#N)C1: [CH2-]C(=O)N1CCC(C#N)C1, 185.7
CC(=O)N1CC[C](C#N)C1: CC(=O)N1CC[C-](C#N)C1, 173.1